**Computed conformers of NCOCOCc1ccco1 (isolated molecules, atoms numbered as in the SMILES, hydrogens last, machine-learned potential, ±0.1 kcal/mol)**

{"conformer": "1", "shape": "H12-N1-C2-O3 57°; N1-C2-O3-C4 -176°; C2-O3-C4-O5 -69°; O3-C4-O5-C6 -66°; C4-O5-C6-C7 -68°", "energy_above_the_lowest_kcal_per_mol": 0.00}
{"conformer": "2", "shape": "H12-N1-C2-O3 -62°; N1-C2-O3-C4 171°; C2-O3-C4-O5 -68°; O3-C4-O5-C6 -68°; C4-O5-C6-C7 75°", "energy_above_the_lowest_kcal_per_mol": 0.24}
{"conformer": "3", "shape": "H12-N1-C2-O3 63°; N1-C2-O3-C4 175°; C2-O3-C4-O5 66°; O3-C4-O5-C6 67°; C4-O5-C6-C7 -167°", "energy_above_the_lowest_kcal_per_mol": 0.63}
{"conformer": "4", "shape": "H12-N1-C2-O3 -64°; N1-C2-O3-C4 -173°; C2-O3-C4-O5 -68°; O3-C4-O5-C6 -67°; C4-O5-C6-C7 175°", "energy_above_the_lowest_kcal_per_mol": 1.23}
{"conformer": "5", "shape": "H12-N1-C2-O3 57°; N1-C2-O3-C4 -90°; C2-O3-C4-O5 68°; O3-C4-O5-C6 175°; C4-O5-C6-C7 67°", "energy_above_the_lowest_kcal_per_mol": 2.29}